Electron affinities of radicals (calculated, isolated molecules, 298.15 K, ±1.9 kJ/mol)

radical: anion; electron affinity (kJ/mol)
C=CC1C[C]1C(=O)OC: C=CC1C[C-]1C(=O)OC; 166.1
C=CC1C[C]1C(=O)O: C=CC1C[C-]1C(=O)O; 189.9
C=CC1CC1C([O])=O: C=CC1CC1C(=O)[O-]; 338.2